**Bond dissociation enthalpies of SCCCCl, calculated (gas phase, 298.15 K, ±1.7 kJ/mol)**

bond,radicals formed,bond dissociation enthalpy (kJ/mol)
C-S,[SH] (sulfanyl radical) + [CH2]CCCl,316
C-C,[CH2]S + [CH2]CCl,350
C-C,[CH2]CS + [CH2]Cl,370
C-Cl,[CH2]CCS + [Cl] (chlorine atom),358
S-H,[S]CCCCl + [H] (hydrogen atom),364
C-H,S[CH]CCCl + [H] (hydrogen atom),397
C-H,SC[CH]CCl + [H] (hydrogen atom),410
C-H,SCC[CH]Cl + [H] (hydrogen atom),409